**Geometry, computed (isolated molecules, Å, at the energy minimum)**

O=[N+]([O-])c1cccc(CCl)c1, C7H6ClNO2:

17
C7H6ClNO2
C -1.152 -0.051 1.095
C -1.435 1.174 0.502
H -0.113 -2.179 2.329
O 1.000 2.450 -2.528
Cl -0.654 -3.443 0.430
C 0.757 -0.330 -0.342
C 0.454 0.893 -0.919
C -0.059 -0.809 0.677
O 2.295 0.728 -2.297
C -0.630 1.659 -0.521
H 1.611 -0.889 -0.694
H 1.277 -2.391 1.247
H -0.823 2.603 -1.004
C 0.222 -2.139 1.298
H -2.282 1.754 0.836
N 1.317 1.396 -1.998
H -1.786 -0.426 1.887

Rotational constants (GHz): 1.828, 0.538, 0.443

O=[N+]([O-])c1cccc(CF)c1, C7H6FNO2:

17
C7H6FNO2
C -1.776 -0.153 0.466
H 1.532 -0.570 1.104
C -1.683 0.424 -0.792
C -0.440 0.650 -1.378
O -1.782 -1.258 2.936
C 0.649 -0.283 0.553
C 2.082 0.532 -1.314
H 2.675 1.195 -0.685
H -0.373 1.103 -2.356
H -2.583 0.701 -1.320
O 0.378 -1.414 2.989
H 2.617 -0.409 -1.439
F 1.971 1.120 -2.558
C 0.727 0.298 -0.710
N -0.673 -1.102 2.449
H -2.724 -0.340 0.944
C -0.598 -0.494 1.112

Rotational constants (GHz): 2.574, 0.642, 0.515

OB(O)c1cccc(-c2ccccc2)c1, C12H11BO2:

26
C12H11BO2
H -4.299 0.714 -1.940
C 0.722 -2.686 0.036
H 1.184 1.137 0.175
H 4.565 1.547 0.676
H -1.365 -2.275 -0.225
O 4.744 -0.816 0.596
H 4.625 -1.763 0.528
C 1.986 -2.142 0.227
H -2.710 3.295 1.083
C -3.637 2.102 -0.442
C -1.404 0.427 -0.185
C -0.379 -1.850 -0.098
C -1.523 1.582 0.593
C -0.230 -0.461 -0.044
C 1.048 0.064 0.150
B 3.581 -0.106 0.488
C -2.420 0.128 -1.096
H -4.498 2.747 -0.540
H -0.753 1.818 1.315
H 2.827 -2.818 0.332
O 3.660 1.251 0.561
C 2.172 -0.757 0.287
C -2.630 2.411 0.467
H -2.330 -0.749 -1.723
H 0.591 -3.758 0.001
C -3.527 0.957 -1.224

Rotational constants (GHz): 1.336, 0.313, 0.261

OB(O)c1cccc(-c2ccco2)c1, C10H9BO3:

23
C10H9BO3
H -2.242 0.539 -1.481
C -1.430 1.226 1.735
H 2.248 -0.252 2.496
C 0.685 -1.553 -3.712
O 0.116 1.360 4.190
C 0.352 0.050 0.640
H 0.697 1.341 4.953
C -0.384 -0.004 -0.545
C 1.732 -1.676 -2.860
B 0.670 0.726 3.121
H -1.834 1.703 2.616
H 2.712 -2.103 -2.951
O 1.432 -1.129 -1.652
H -3.164 1.616 0.530
H 1.337 -0.401 0.637
C -2.177 1.177 0.562
C -0.151 0.661 1.791
C -0.342 -0.880 -2.981
C -1.659 0.568 -0.571
H -1.321 -0.613 -3.335
O 1.914 0.183 3.280
H 0.648 -1.897 -4.730
C 0.159 -0.643 -1.735

Rotational constants (GHz): 1.494, 0.382, 0.304

OB(O)c1cccc(C(F)F)c1, C7H7BF2O2:

19
C7H7BF2O2
O -0.739 -0.447 3.034
H 2.955 -1.238 0.003
C 0.537 0.273 -1.891
H -2.380 1.144 -0.437
C -1.381 0.731 -0.514
H -1.243 1.229 -2.600
B -1.447 0.096 2.008
C 1.174 -0.296 -0.789
H 1.034 -0.785 1.292
C -0.761 0.167 0.602
F 3.408 0.091 -1.408
H -1.239 -0.447 3.853
O -2.709 0.545 2.270
C 2.552 -0.856 -0.933
C 0.533 -0.346 0.439
C -0.742 0.787 -1.751
H 1.045 0.311 -2.844
F 2.564 -1.868 -1.844
H -3.160 0.910 1.510

Rotational constants (GHz): 1.855, 0.489, 0.416